Molecules heated until they break, 1.5 ps at each temperature, calculated

SMILES                                                                   first breaks at (K)  bonds broken                           pieces
O=C(O)[SiH2][SiH2]C1COCCOC([SiH2][SiH2]C(=O)O)CO1                        2500                 C–H                                    C8H19O7Si4 and H
O=C/N=N/SSC1CC(S)CC(C(=O)O)C1                                            2500                 C–N and N–S                            C7H11O2S3, CHO and N2 (nitrogen)
CC(C)(P)C1COC(C23CC(S)(C2)C3)COC(c2ccc(-c3ccc([SiH2]S)cc3)cc2)CO1        3200                 C–O and C–P                            C26H33O3S2Si and H2P
Pc1ccc(C2CC23CC3NNCl)cc1                                                 2500                 Cl–N, C–C, C–N and 2 N–H               C11H12P, N2 (nitrogen), HCl and H
PC1CCC1P                                                                 3200                 2 C–P                                  C4H6 and 2 H2P
O=C(OC#CNO)C1COCCOC(C(=O)OC#CNO)CO1                                      3200                 C–C, C–H, C–O, C≡C and 2 N–O           C9H10NO5, CHN, 2 CO, 2 HO and H
BOC(=O)c1cc(F)cs1                                                        4000                 B–H and C–O                            C5H2FOS, BHO and H
NN=Nc1cccc2cc(N)cc(C(=O)O)c12                                            3200                 C–N and N–N                            C11H8NO2, H2N and N2 (nitrogen)
O=C(ONC(F)(F)Br)C1COC(NC(F)(F)F)COC(C(F)(F)C23CC(C2)C3)CO1               3200                 Br–C, C–C, C–O and N–O                 C13H17F5NO3, CHF2N, CO2 and Br
O=CNNN[SiH2][SiH]1O[SiH]([SiH2]NNNC=O)O[SiH]([SiH2]NNNC=O)O1             2500                 N–H, 2 N–N and N–Si                    CH16N7O4Si6, CH3NO and CH2NO
[N-]=[N+]=NSP1(Cl)=NP(NO)(C(=O)OCN)=NP(NNF)(Pc2ccc([N+](=O)[O-])cc2)=N1  1800                 F–N, N=N, 2 N–H and N–P                C8H12ClN7O5P4S, 2 N2 (nitrogen) and HF (hydrogen fluoride)
FSSc1ccc([SiH]2O[SiH2]O[SiH](c3ccc(SSF)cc3)O2)cc1                        none up to 4000      none                                   C12H12F2O3S4Si3
COOOOC1CCCC(OOOOC)C1                                                     1000                 2 O–O                                  C7H13O5, CH3O and O2
FO/C=C/[SiH2]N([SiH2]/C=C/OF)[SiH2]/C=C/OF                               1800                 F–O                                    C6H12F2NO3Si3 and F
[N-]=[N+]=N[PH]1=N[PH2]=N[PH](C=CC=O)=N1                                 4000                 C–C, C–P, N=N, 2 N=P, 2 N–P and 2 P–H  P2H2N, PH2N, C2H2, CHO and 2 N2 (nitrogen)
O=C(OF)C(F)(F)Nc1ccc(NC(F)(F)C(=O)OF)cc1                                 2500                 2 C–C, C–H and 2 F–O                   C8H5F4N2, 2 CO2, HF (hydrogen fluoride) and F
FC(F)(F)c1cc(C(F)(F)F)c2c(C(F)(F)F)c(C(F)(F)F)cc(C(F)(F)F)c2c1           4000                 C–F                                    C15H3F14 and F
B(OC1CC12CC2OBc1ccccc1)c1ccccc1                                          4000                 B–C, 3 C–C, C–H and C–O                C8H9BO, C6H6, C3H2 and BHO
PNN[SiH](NNP)[SiH](NNP)NNP                                               2500                 N–Si and Si–Si                         P3SiH13N6 and PSiH5N2
C#CC#CN1BN(SSS)B([SiH3])N(ONOC2CCCCC2)B1SBr                              1800                 2 B–N, B–Si, 2 N–O and Si–H            C10H15B3BrN3O2S4 and SiH3N


SMILES                                                                                                                                    first breaks at (K)  bonds broken                  pieces
CC(C)(C)OSC12C3C4C5C3C1C5(SOC(C)(C)C)C42                                                                                                  3200                 6 C–C, C–H, C–O, C–S and O–S  C8H6S, C4H8, C3H6O, CH3 and HSO
C=CSSOC(=O)C1CCCC(Br)C1                                                                                                                   1800                 C–C and O–S                   C6H10Br, C2H3S2 and CO2
CC(C)(c1c(C=CC23CC(C(=O)NN)(C2)C3)c(SC2CC2)c(SN=[N+]=[N-])c2c(N=[N+]=[N-])c(SC(=O)OC34CC(N=[N+]=[N-])(C3)C4)cc(N=NC(=O)NC#N)c12)C1CCCCC1  2500                 N=N                           C38H41N13O4S3 and N2 (nitrogen)
O=C(CC(=O)OSSC12CC3CC(CC(C3)C1)C2)OSSC12CC3CC(CC(C3)C1)C2                                                                                 3200                 2 C–C, C–S and O–S            C12H17O2S2, C10H15, CO2 and S2


| SMILES | first breaks at (K) | bonds broken | pieces |
| --- | --- | --- | --- |
| COC=Cc1ccc2c(c1)C1(C=COC)c3ccc(C=COC)cc3C2(C=COC)c2cc(C=COC)ccc21 | 3200 | 2 C–O | C33H28O5 and 2 CH3 |
| [N-]=[N+]=NOC(=O)C=Cc1c(C=CC(=O)ON=[N+]=[N-])c(C=CC(=O)ON=[N+]=[N-])c(C=CC(=O)ON=[N+]=[N-])c(C=CC(=O)ON=[N+]=[N-])c1C=CC(=O)ON=[N+]=[N-] | 1800 | C–O and 2 N=N | C24H12N13O11, NO and 2 N2 |
| CC(C)(SSC#N)c1sc(C=CSC23CC4CC(CC(C4)C2)C3)cc1C(=O)NPC(F)(F)Cl | 4000 | 4 C–C, C–S and S–S | C10H8ClF2NOPS3, C7H10, C3H5, CH3 and CNS |
| O=[N+]([O-])Sc1ccc(C23CC([SiH](C45CC(c6ccc(S[N+](=O)[O-])cc6)(C4)C5)C45CC(c6ccc(S[N+](=O)[O-])cc6)(C4)C5)(C2)C3)cc1 | 1800 | N–S | C33H31N2O4S3Si and NO2 |
| C=CSS/N=N/c1ccc(P2(SSC(=O)OSSC)=NP(OOSSF)(c3ccc(C#CSC45CC6CC(CC(C6)C4)C5)cc3)=NP(C=CPP)(C(F)(F)C3CC3)=N2)cc1 | 1800 | O–O | C34H39F2N5O3P5S7 and S2OF |
| O=C(OOCl)PC12CC(PC(=O)OOCl)(C1)C2 | 1000 | C–P and O–O | C6H8ClO3P2, CO2 and ClO |
| ONP1(NO)=N[PH2]=N[PH2]=N1 | 4000 | N–O, N–P and 2 P–H | P3H3N4, H2NO, HO and H2 |
| O=C(PC1CCC1PC(=O)P[N+](=O)[O-])P[N+](=O)[O-] | 3200 | C–C, 5 C–P, N=O, N–O and 2 N–P | C4H7P, 2 PHO, 2 CO, HP and 2 NO |